## Acidities of O=CC1CCC(C=O)C1, computed (isolated molecules, 298.15 K, from a machine-learned potential, ±2 kJ/mol)

ion formed          atom  deprotonation enthalpy (kJ/mol)
O=C[C-]1CCC(C=O)C1  C     1497.2